Electron affinities of radicals (computed, isolated molecules, 298.15 K, ±0.7 kcal/mol)

radical                             anion                                electron affinity (kcal/mol)
CP(C)c1cccc(C(O)C2C[N]c3cnccc32)c1  CP(C)c1cccc(C(O)C2C[N-]c3cnccc32)c1  47.2
CP(C)c1cccc(C([O])C2CNc3cnccc32)c1  CP(C)c1cccc(C([O-])C2CNc3cnccc32)c1  64.2